**Conformers, computed (gas phase, atoms numbered as in the SMILES, hydrogens last, from a machine-learned potential, ±0.4 kJ/mol)**

**C=C[C@@H](F)O/C=C/CO**

conformer: shape | energy above the lowest (kJ/mol)
- 1: C1-C2-C3-F4 114°; C2-C3-O5-C6 168°; C3-O5-C6-C7 11°; C6-C7-C8-O9 116°; C7-C8-O9-H18 -55° | 0.0
- 2: C1-C2-C3-F4 114°; C2-C3-O5-C6 171°; C3-O5-C6-C7 175°; C6-C7-C8-O9 117°; C7-C8-O9-H18 -52° | 1.6
- 3: C1-C2-C3-F4 -131°; C2-C3-O5-C6 168°; C3-O5-C6-C7 175°; C6-C7-C8-O9 -117°; C7-C8-O9-H18 52° | 3.6
- 4: C1-C2-C3-F4 115°; C2-C3-O5-C6 167°; C3-O5-C6-C7 13°; C6-C7-C8-O9 116°; C7-C8-O9-H18 168° | 4.2
- 5: C1-C2-C3-F4 115°; C2-C3-O5-C6 167°; C3-O5-C6-C7 14°; C6-C7-C8-O9 112°; C7-C8-O9-H18 65° | 5.1

**C=C[C@@H](F)O/C=C\CO**

- 1: C1-C2-C3-F4 116°; C2-C3-O5-C6 171°; C3-O5-C6-C7 168°; C6-C7-C8-O9 -121°; C7-C8-O9-H18 58° | 0.0
- 2: C1-C2-C3-F4 115°; C2-C3-O5-C6 170°; C3-O5-C6-C7 -179°; C6-C7-C8-O9 122°; C7-C8-O9-H18 -59° | 0.7
- 3: C1-C2-C3-F4 8°; C2-C3-O5-C6 169°; C3-O5-C6-C7 172°; C6-C7-C8-O9 -122°; C7-C8-O9-H18 58° | 1.0
- 4: C1-C2-C3-F4 8°; C2-C3-O5-C6 -57°; C3-O5-C6-C7 178°; C6-C7-C8-O9 122°; C7-C8-O9-H18 -57° | 3.2
- 5: C1-C2-C3-F4 116°; C2-C3-O5-C6 170°; C3-O5-C6-C7 -170°; C6-C7-C8-O9 135°; C7-C8-O9-H18 176° | 4.7

**C=C[C@@H](F)O/C=C/O**

- 1: C1-C2-C3-F4 114°; C2-C3-O5-C6 174°; C3-O5-C6-C7 -127°; C6-C7-O8-H15 0° | 0.0
- 2: C1-C2-C3-F4 112°; C2-C3-O5-C6 166°; C3-O5-C6-C7 22°; C6-C7-O8-H15 2° | 1.9
- 3: C1-C2-C3-F4 114°; C2-C3-O5-C6 174°; C3-O5-C6-C7 -134°; C6-C7-O8-H15 177° | 3.7
- 4: C1-C2-C3-F4 122°; C2-C3-O5-C6 -58°; C3-O5-C6-C7 129°; C6-C7-O8-H15 -1° | 4.4
- 5: C1-C2-C3-F4 6°; C2-C3-O5-C6 171°; C3-O5-C6-C7 -135°; C6-C7-O8-H15 174° | 5.4